**Heats of reaction (computed, gas phase, 298.15 K, machine-learned potential, ±0.7 kcal/mol)**

reaction,type,heat of reaction (kcal/mol)
OCc1ccc(C(F)(F)F)cn1 + chlorine (ClCl) ⇌ OCc1ncc(C(F)(F)F)cc1Cl + hydrogen chloride (Cl),chlorination of the aromatic ring,-27.9
OCc1ccc(C(F)(F)F)cn1 + nitric acid (O[N+](=O)[O-]) ⇌ O=[N+]([O-])c1cc(CO)ncc1C(F)(F)F + water (O),nitration of the aromatic ring with nitric acid,-19.8
OCc1ccc(C(F)(F)F)cn1 + nitric acid (O[N+](=O)[O-]) ⇌ O=[N+]([O-])c1nc(CO)ccc1C(F)(F)F + water (O),nitration of the aromatic ring with nitric acid,-21.1
OCc1ccc(C(F)(F)F)cn1 ⇌ O=Cc1ccc(C(F)(F)F)cn1 + hydrogen ([H][H]),loss of hydrogen from the alcohol,18.4
OCc1ccc(C(F)(F)F)cn1 + chlorine (ClCl) ⇌ OC(Cl)c1ccc(C(F)(F)F)cn1 + hydrogen chloride (Cl),chlorination of a saturated carbon,-32.7
OCc1ccc(C(F)(F)F)cn1 + chlorine (ClCl) ⇌ OCc1ccc(C(F)(F)F)c(Cl)n1 + hydrogen chloride (Cl),chlorination of the aromatic ring,-27.3
OCc1ccc(C(F)(F)F)cn1 + methane (C) ⇌ Cc1ccc(CO)nc1 + fluoroform (FC(F)F),exchange of groups with methane,3.6
C=Cc1cccc(N(C)C)n1 + water (O) ⇌ CN(C)c1cccc(CCO)n1,addition of water to the C=C bond,-9.5
C=Cc1cccc(N(C)C)n1 + hydrogen chloride (Cl) ⇌ CC(Cl)c1cccc(N(C)C)n1,addition of hydrogen chloride to the C=C bond,-14.1
C=Cc1cccc(N(C)C)n1 + hydrogen bromide (Br) ⇌ CN(C)c1cccc(CCBr)n1,addition of hydrogen bromide to the C=C bond,-15.6
C=Cc1cccc(N(C)C)n1 + methane (C) ⇌ ethylene (C=C) + Cc1cccc(N(C)C)n1,exchange of groups with methane,7.0
C=Cc1cccc(N(C)C)n1 + nitric acid (O[N+](=O)[O-]) ⇌ C=Cc1ccc([N+](=O)[O-])c(N(C)C)n1 + water (O),nitration of the aromatic ring with nitric acid,-25.0
C=Cc1cccc(N(C)C)n1 + hydrogen ([H][H]) ⇌ CCc1cccc(N(C)C)n1,hydrogenation of the C=C bond,-28.1
C=Cc1cccc(N(C)C)n1 + hydrogen bromide (Br) ⇌ CC(Br)c1cccc(N(C)C)n1,addition of hydrogen bromide to the C=C bond,-16.4
C=Cc1cccc(N(C)C)n1 + water (O) ⇌ CC(O)c1cccc(N(C)C)n1,addition of water to the C=C bond,-11.5